Computed reaction energies (isolated molecules, 298.15 K, machine-learned potential, ±0.03 eV)

{"reaction": "O=C1OCC(CCO)C1F + C = CC1COC(=O)C1F + CCO", "reaction_enthalpy_ev": 0.151, "delta_g_ev": 0.056, "log10_k": -1.0}
{"reaction": "O=C1OCC(CCO)C1F + ClCl = O=C1OCC(CCO)C1(F)Cl + Cl", "reaction_enthalpy_ev": -1.277, "delta_g_ev": -1.235, "log10_k": 20.9}
{"reaction": "CNc1cnc2nc(OCO)ncc2n1 + ClCl = OCOc1ncc2nc(NCCl)cnc2n1 + Cl", "reaction_enthalpy_ev": -1.298, "delta_g_ev": -1.248, "log10_k": 21.1}
{"reaction": "CNc1cnc2nc(OCO)ncc2n1 + ClCl = CNc1cnc2nc(OCO)nc(Cl)c2n1 + Cl", "reaction_enthalpy_ev": -1.294, "delta_g_ev": -1.275, "log10_k": 21.6}
{"reaction": "C=Cc1cccc(NCC=O)c1 + CN = C=Cc1cccc(NCC=NC)c1 + O", "reaction_enthalpy_ev": -0.243, "delta_g_ev": -0.179, "log10_k": 3.0}
{"reaction": "C=Cc1cccc(NCC=O)c1 + C = C=Cc1cccc(NC)c1 + CC=O", "reaction_enthalpy_ev": 0.176, "delta_g_ev": 0.075, "log10_k": -1.3}
{"reaction": "COC1(Cl)CCC1C#Cc1nnc(S(=O)(=O)c2nnc[nH]2)o1 = COC1=C(C#Cc2nnc(S(=O)(=O)c3nnc[nH]3)o2)CC1 + Cl", "reaction_enthalpy_ev": 0.487, "delta_g_ev": -0.015, "log10_k": 0.3}
{"reaction": "COC1(Cl)CCC1C#Cc1nnc(S(=O)(=O)c2nnc[nH]2)o1 + ClCl = COC1(Cl)CCC1(Cl)C#Cc1nnc(S(=O)(=O)c2nnc[nH]2)o1 + Cl", "reaction_enthalpy_ev": -1.107, "delta_g_ev": -1.060, "log10_k": 17.9}
{"reaction": "Fc1ccnc(Cl)c1 + ClCl = Fc1cc(Cl)nc(Cl)c1 + Cl", "reaction_enthalpy_ev": -1.263, "delta_g_ev": -1.224, "log10_k": 20.7}
{"reaction": "Fc1ccnc(Cl)c1 + ClCl = Fc1ccnc(Cl)c1Cl + Cl", "reaction_enthalpy_ev": -1.045, "delta_g_ev": -1.020, "log10_k": 17.2}
{"reaction": "[N-]=[N+]=COc1ccccc1 + ClCl = [N-]=[N+]=COc1cccc(Cl)c1 + Cl", "reaction_enthalpy_ev": -1.259, "delta_g_ev": -1.231, "log10_k": 20.8}
{"reaction": "[N-]=[N+]=COc1ccccc1 + O = OCOc1ccccc1 + N#N", "reaction_enthalpy_ev": -3.080, "delta_g_ev": -3.021, "log10_k": 51.1}
{"reaction": "Cc1cncnc1Cl + ClCl = Cc1cnc(Cl)nc1Cl + Cl", "reaction_enthalpy_ev": -1.258, "delta_g_ev": -1.237, "log10_k": 20.9}
{"reaction": "Cc1cncnc1Cl + O[N+](=O)[O-] = Cc1c(Cl)ncnc1[N+](=O)[O-] + O", "reaction_enthalpy_ev": -1.034, "delta_g_ev": -0.993, "log10_k": 16.8}
{"reaction": "N#Cc1cccc2ccc(Cl)cc12 + C = C#N + Cc1cccc2ccc(Cl)cc12", "reaction_enthalpy_ev": 0.373, "delta_g_ev": 0.356, "log10_k": -6.0}
{"reaction": "N#Cc1cccc2ccc(Cl)cc12 + ClCl = N#Cc1cccc2c(Cl)cc(Cl)cc12 + Cl", "reaction_enthalpy_ev": -1.213, "delta_g_ev": -1.190, "log10_k": 20.1}